Reaction enthalpies from bond strengths, calculated (gas phase, 298.15 K, bond dissociation enthalpies in kJ/mol, ±1.9 kJ/mol)

SC=COCCCl + Br → SC=CBr + OCCCl; broken C-O in SC=COCCCl 417, Br-H in Br 365; formed C-Br in SC=CBr 341, O-H in OCCCl 446; ΔH 782 - 787 = -5 kJ/mol